## Torsional energies (computed, isolated molecules, the rest relaxed at each angle, atoms numbered as in the SMILES, hydrogens last, ±0.4 kJ/mol)

### c1cc(-c2ccon2)ccn1

C2-C3-C4-C5 angle (degrees): energy (kJ/mol)
- 0: 0
- 30: 1
- 60: 8
- 90: 14
- 120: 8
- 150: 1
- 180: 0
- 210: 1
- 240: 8
- 270: 14
- 300: 8
- 330: 1

### CSC[C@@H]1CO1

S2-C3-C4-C5 angle (degrees): energy (kJ/mol)
- 0: 8
- 30: 7
- 60: 10
- 90: 17
- 120: 8
- 150: 3
- 180: 9
- 210: 12
- 240: 5
- 270: 0
- 300: 5
- 330: 11

### COCC(C)=S

O2-C3-C4-C5 angle (degrees): energy (kJ/mol)
- 0: 1
- 30: 0
- 60: 4
- 90: 12
- 120: 16
- 150: 12
- 180: 9
- 210: 12
- 240: 16
- 270: 12
- 300: 4
- 330: 0

### N=CC(=O)O

N1-C2-C3-O4 angle (degrees): energy (kJ/mol)
- 0: 5
- 30: 7
- 60: 12
- 90: 15
- 120: 9
- 150: 3
- 180: 0
- 210: 3
- 240: 9
- 270: 15
- 300: 12
- 330: 7

### CSc1ccno1

C1-S2-C3-C4 angle (degrees): energy (kJ/mol)
- 0: 1
- 30: 4
- 60: 8
- 90: 5
- 120: 2
- 150: 0
- 180: 0
- 210: 0
- 240: 2
- 270: 5
- 300: 8
- 330: 4